Acidities of COCOC(=O)OCS (computed, isolated molecules, 298.15 K, machine-learned potential, ±0.5 kcal/mol):

ion formed,atom,deprotonation enthalpy (kcal/mol)
COCOC(=O)OC[S-],S,343.8